Conformers (computed, gas phase, atoms numbered as in the SMILES, hydrogens last, from a machine-learned potential, ±0.1 kcal/mol):

O=C(O)OB(O)c1ccon1

conformer: shape, relative energy (kcal/mol)
1: O1-C2-O3-H12 0°; O1-C2-O4-B5 0°; C2-O4-B5-O6 0°; O4-B5-O6-H13 0°; O4-B5-C7-C8 180°; hydrogen bond O6-H···O1 1.87 Å, 0.00
2: O1-C2-O3-H12 0°; O1-C2-O4-B5 1°; C2-O4-B5-O6 -1°; O4-B5-O6-H13 0°; O4-B5-C7-C8 1°; hydrogen bond O6-H···O1 1.89 Å, 0.72
3: O1-C2-O3-H12 179°; O1-C2-O4-B5 -179°; C2-O4-B5-O6 0°; O4-B5-O6-H13 -180°; O4-B5-C7-C8 0°; hydrogen bond O3-H···O6 1.78 Å, 3.73
4: O1-C2-O3-H12 2°; O1-C2-O4-B5 -40°; C2-O4-B5-O6 151°; O4-B5-O6-H13 -5°; O4-B5-C7-C8 167°, 4.85

CN(c1ncc[nH]1)[C@]1(S(N)(=O)=O)CC[C@H](C#Cc2ccccc2)S1

1: C1-N2-C3-N4 -29°; C1-N2-C8-S9 -115°; N2-C8-S9-N10 65°; C8-S9-N10-H31 -115°; hydrogen bond N7-H···O12 1.99 Å, 0.00
2: C1-N2-C3-N4 51°; C1-N2-C8-S9 180°; N2-C8-S9-N10 75°; C8-S9-N10-H31 -70°, 2.40
3: C1-N2-C3-N4 -35°; C1-N2-C8-S9 70°; N2-C8-S9-N10 66°; C8-S9-N10-H31 135°, 2.64
4: C1-N2-C3-N4 -40°; C1-N2-C8-S9 -111°; N2-C8-S9-N10 64°; C8-S9-N10-H31 -114°; hydrogen bond N7-H···O12 2.03 Å, 2.68
5: C1-N2-C3-N4 80°; C1-N2-C8-S9 -63°; N2-C8-S9-N10 -64°; C8-S9-N10-H31 -82°; hydrogen bond N10-H···N4 1.97 Å, 3.86